Isomers (calculated, isolated molecules, 298.15 K)

C9H17FN4O3Si (±0.3 kcal/mol)

| isomer | relative enthalpy (kcal/mol) |
| --- | --- |
| C[Si](C)(C)[C@H](NO)[C@@H](F)Oc1c[nH]c(C(N)=O)n1 | 0.0 |
| C[Si](C)(C)[C@H](NO)[C@H](F)Oc1c[nH]c(C(N)=O)n1 | 0.5 |

C6H8O2 (±0.4 kcal/mol)

| isomer | relative enthalpy (kcal/mol) |
| --- | --- |
| CC(=O)[C@H]1CCC1=O | 0.0 |
| O=C(O)/C=C\C1CC1 | 0.5 |
| CC(=O)[C@H]1C=COC1 | 4.7 |
| CC=C=CCC(=O)O | 6.3 |

C9H13F3O2S (±0.2 kcal/mol)

| isomer | relative enthalpy (kcal/mol) |
| --- | --- |
| FC(F)(F)O[C@H]1CC[C@@H]2COCS[C@H]2C1 | 0.0 |
| FC(F)(F)O[C@H]1CC[C@@H]2COCS[C@@H]2C1 | 0.7 |
| FC(F)(F)O[C@H]1CC[C@H]2COCS[C@@H]2C1 | 5.4 |
| FC(F)(F)O[C@H]1CC[C@H]2COCS[C@H]2C1 | 6.7 |

C6H8F2O2 (±0.2 kcal/mol)

| isomer | relative enthalpy (kcal/mol) |
| --- | --- |
| O=C(/C=C/CO)CC(F)F | 0.0 |
| O=C(/C=C\CO)CC(F)F | 1.0 |

C9H14N2S (±0.5 kcal/mol)

| isomer | relative enthalpy (kcal/mol) |
| --- | --- |
| CC(C)(C)c1cc(N)nc(S)c1 | 0.0 |
| CS[C@H](N)Cc1ccc(N)cc1 | 11.2 |
| CSc1cnc(C(C)(C)C)cn1 | 14.7 |
| C=C[C@H](S/C=C\CC#N)N(C)C | 61.4 |

C9H15NO2 (±0.2 kcal/mol)

| isomer | relative enthalpy (kcal/mol) |
| --- | --- |
| CC(C)(C)[C@H](C=O)/C=C/C(N)=O | 0.0 |
| CC(C)(C)[C@H](C=O)/C=C\C(N)=O | 0.5 |

C9H6F3N5O (±0.3 kcal/mol)

| isomer | relative enthalpy (kcal/mol) |
| --- | --- |
| Oc1cc(/C=N/c2cn[nH]n2)cnc1C(F)(F)F | 0.0 |
| Oc1cc(/C=N\c2cn[nH]n2)cnc1C(F)(F)F | 7.0 |

C6H12N2OS (±0.2 kcal/mol)

| isomer | relative enthalpy (kcal/mol) |
| --- | --- |
| NN[C@H]1C[C@]2(O)SCC[C@H]12 | 0.0 |
| NN[C@H]1C[C@@]2(O)SCC[C@@H]12 | 3.0 |
| NN[C@H]1C[C@@]2(O)SCC[C@H]12 | 19.0 |
| NN[C@H]1C[C@]2(O)SCC[C@@H]12 | 20.2 |